# Vibrations, computed (gas phase, harmonic)

## C(=N/c1cocc1/N=C\[C@H]1CCCCN1)/c1nn[nH]n1, C12H15N7O

Vibrational wavenumbers, cm⁻¹: 29, 35, 57, 60, 63, 97, 128, 148, 172, 198, 250, 255, 258, 326, 336, 354, 425, 448, 460, 524, 547, 554, 581, 604, 618, 624, 663, 673, 701, 730, 744, 780, 794, 804, 834, 857, 862, 875, 892, 918, 931, 950, 976, 1011, 1041, 1064, 1077, 1082, 1085, 1121, 1135, 1160, 1161, 1179, 1183, 1197, 1210, 1237, 1243, 1261, 1285, 1288, 1300, 1314, 1336, 1345, 1357, 1369, 1380, 1389, 1410, 1419, 1423, 1475, 1478, 1488, 1497, 1506, 1513, 1535, 1567, 1626, 1695, 1715, 2937, 2997, 3023, 3032, 3039, 3079, 3086, 3087, 3093, 3106, 3140, 3287, 3292, 3514, 3655
Zero-point energy: 739.7 kJ/mol
Entropy at 298.15 K (vibrations below 60 cm^-1 counted as 60): 550.6 J/(mol K)
Rotational constants (GHz): 0.454, 0.316, 0.233

## C(=N/c1cocn1)/[C@H]1CCC[C@@H]2CNC[C@H]21, C12H17N3O

Vibrational wavenumbers, cm⁻¹: 18, 63, 72, 97, 118, 156, 179, 223, 263, 292, 329, 341, 374, 442, 464, 516, 563, 590, 597, 637, 668, 699, 722, 757, 789, 823, 856, 859, 868, 891, 922, 938, 946, 962, 976, 984, 1004, 1012, 1070, 1084, 1092, 1094, 1103, 1131, 1147, 1151, 1153, 1189, 1208, 1231, 1238, 1259, 1264, 1272, 1299, 1318, 1320, 1328, 1337, 1354, 1360, 1372, 1377, 1390, 1404, 1418, 1445, 1453, 1489, 1495, 1507, 1519, 1529, 1563, 1605, 1695, 2982, 2983, 3004, 3017, 3024, 3031, 3032, 3068, 3070, 3073, 3080, 3101, 3105, 3115, 3280, 3312, 3576
Zero-point energy: 748.4 kJ/mol
Entropy at 298.15 K (vibrations below 60 cm^-1 counted as 60): 484.9 J/(mol K)
Rotational constants (GHz): 1.014, 0.338, 0.284